## Effects of one substituent (computed, isolated molecules, 298.15 K, from a machine-learned potential, ±2 kJ/mol)

### Bond dissociation enthalpy

{"substituent": "4-fluorophenyl", "molecule": "NCCC(CC=O)c1ccc(F)cc1", "product": "NCC[C](CC=O)c1ccc(F)cc1 + [H]", "bond_dissociation_enthalpy_kj_per_mol": 367}
{"substituent": "amino", "molecule": "NCCC(N)CC=O", "product": "NCC[C](N)CC=O + [H]", "bond_dissociation_enthalpy_kj_per_mol": 377}
{"substituent": "dihydroxyboryl", "molecule": "NCCC(CC=O)B(O)O", "product": "NCC[C](CC=O)B(O)O + [H]", "bond_dissociation_enthalpy_kj_per_mol": 377}
{"substituent": "acetamido", "molecule": "CC(=O)NC(CC=O)CCN", "product": "CC(=O)N[C](CC=O)CCN + [H]", "bond_dissociation_enthalpy_kj_per_mol": 381}
{"substituent": "aminomethyl", "molecule": "NCCC(CN)CC=O", "product": "NCC[C](CN)CC=O + [H]", "bond_dissociation_enthalpy_kj_per_mol": 402}
{"substituent": "H", "molecule": "NCCCCC=O", "product": "NCC[CH]CC=O + [H]", "bond_dissociation_enthalpy_kj_per_mol": 412}
{"substituent": "trifluoromethyl", "molecule": "NCCC(CC=O)C(F)(F)F", "product": "NCC[C](CC=O)C(F)(F)F + [H]", "bond_dissociation_enthalpy_kj_per_mol": 417}

### Hydrolysis of the C(=O)-O bond with O

{"substituent": "nitro", "molecule": "C#CC(O)C(=O)OC[N+](=O)[O-]", "product": "C#CC(O)C(=O)O + O=[N+]([O-])CO", "reaction_enthalpy_kj_per_mol": -4}
{"substituent": "methylsulfonyl", "molecule": "C#CC(O)C(=O)OCS(C)(=O)=O", "product": "C#CC(O)C(=O)O + CS(=O)(=O)CO", "reaction_enthalpy_kj_per_mol": -3}
{"substituent": "chloro", "molecule": "C#CC(O)C(=O)OCCl", "product": "C#CC(O)C(=O)O + OCCl", "reaction_enthalpy_kj_per_mol": 1}
{"substituent": "bromo", "molecule": "C#CC(O)C(=O)OCBr", "product": "C#CC(O)C(=O)O + OCBr", "reaction_enthalpy_kj_per_mol": 2}
{"substituent": "formyl", "molecule": "C#CC(O)C(=O)OCC=O", "product": "C#CC(O)C(=O)O + O=CCO", "reaction_enthalpy_kj_per_mol": 3}
{"substituent": "carboxy", "molecule": "C#CC(O)C(=O)OCC(=O)O", "product": "C#CC(O)C(=O)O + O=C(O)CO", "reaction_enthalpy_kj_per_mol": 6}
{"substituent": "methoxy", "molecule": "C#CC(O)C(=O)OCOC", "product": "C#CC(O)C(=O)O + COCO", "reaction_enthalpy_kj_per_mol": 7}
{"substituent": "cyano", "molecule": "C#CC(O)C(=O)OCC#N", "product": "C#CC(O)C(=O)O + N#CCO", "reaction_enthalpy_kj_per_mol": 7}
{"substituent": "carbamoyl", "molecule": "C#CC(O)C(=O)OCC(N)=O", "product": "C#CC(O)C(=O)O + NC(=O)CO", "reaction_enthalpy_kj_per_mol": 9}
{"substituent": "acetamido", "molecule": "C#CC(O)C(=O)OCNC(C)=O", "product": "C#CC(O)C(=O)O + CC(=O)NCO", "reaction_enthalpy_kj_per_mol": 13}
{"substituent": "ethynyl", "molecule": "C#CCOC(=O)C(O)C#C", "product": "C#CC(O)C(=O)O + C#CCO", "reaction_enthalpy_kj_per_mol": 14}
{"substituent": "mercapto", "molecule": "C#CC(O)C(=O)OCS", "product": "C#CC(O)C(=O)O + OCS", "reaction_enthalpy_kj_per_mol": 14}
{"substituent": "aminomethyl", "molecule": "C#CC(O)C(=O)OCCN", "product": "C#CC(O)C(=O)O + NCCO", "reaction_enthalpy_kj_per_mol": 16}
{"substituent": "vinyl", "molecule": "C#CC(O)C(=O)OCC=C", "product": "C#CC(O)C(=O)O + C=CCO", "reaction_enthalpy_kj_per_mol": 19}
{"substituent": "amino", "molecule": "C#CC(O)C(=O)OCN", "product": "C#CC(O)C(=O)O + NCO", "reaction_enthalpy_kj_per_mol": 21}
{"substituent": "cyclopropyl", "molecule": "C#CC(O)C(=O)OCC1CC1", "product": "C#CC(O)C(=O)O + OCC1CC1", "reaction_enthalpy_kj_per_mol": 22}
{"substituent": "H", "molecule": "C#CC(O)C(=O)OC", "product": "C#CC(O)C(=O)O + CO", "reaction_enthalpy_kj_per_mol": 23}
{"substituent": "dimethylamino", "molecule": "C#CC(O)C(=O)OCN(C)C", "product": "C#CC(O)C(=O)O + CN(C)CO", "reaction_enthalpy_kj_per_mol": 24}
{"substituent": "methyl", "molecule": "C#CC(O)C(=O)OCC", "product": "C#CC(O)C(=O)O + CCO", "reaction_enthalpy_kj_per_mol": 24}
{"substituent": "isopropyl", "molecule": "C#CC(O)C(=O)OCC(C)C", "product": "C#CC(O)C(=O)O + CC(C)CO", "reaction_enthalpy_kj_per_mol": 26}

### Proton affinity

{"substituent": "cyano", "molecule": "COC(=O)CNC(=O)NCC#N", "product": "COC(=O)CNC(=[OH+])NCC#N", "proton_affinity_kj_per_mol": 899}
{"substituent": "hydroxy", "molecule": "COC(=O)CNC(=O)NCO", "product": "COC(=O)CNC(=[OH+])NCO", "proton_affinity_kj_per_mol": 909}
{"substituent": "chloro", "molecule": "COC(=O)CNC(=O)NCCl", "product": "COC(=O)CNC(=[OH+])NCCl", "proton_affinity_kj_per_mol": 909}
{"substituent": "methylsulfonyl", "molecule": "COC(=O)CNC(=O)NCS(C)(=O)=O", "product": "COC(=O)CNC(=[OH+])NCS(C)(=O)=O", "proton_affinity_kj_per_mol": 911}
{"substituent": "fluoro", "molecule": "COC(=O)CNC(=O)NCF", "product": "COC(=O)CNC(=[OH+])NCF", "proton_affinity_kj_per_mol": 914}
{"substituent": "formyl", "molecule": "COC(=O)CNC(=O)NCC=O", "product": "COC(=O)CNC(=[OH+])NCC=O", "proton_affinity_kj_per_mol": 917}
{"substituent": "methylthio", "molecule": "COC(=O)CNC(=O)NCSC", "product": "COC(=O)CNC(=[OH+])NCSC", "proton_affinity_kj_per_mol": 934}
{"substituent": "H", "molecule": "CNC(=O)NCC(=O)OC", "product": "CNC(=[OH+])NCC(=O)OC", "proton_affinity_kj_per_mol": 937}
{"substituent": "vinyl", "molecule": "C=CCNC(=O)NCC(=O)OC", "product": "C=CCNC(=[OH+])NCC(=O)OC", "proton_affinity_kj_per_mol": 938}
{"substituent": "methyl", "molecule": "CCNC(=O)NCC(=O)OC", "product": "CCNC(=[OH+])NCC(=O)OC", "proton_affinity_kj_per_mol": 940}
{"substituent": "cyclopropyl", "molecule": "COC(=O)CNC(=O)NCC1CC1", "product": "COC(=O)CNC(=[OH+])NCC1CC1", "proton_affinity_kj_per_mol": 942}
{"substituent": "ethyl", "molecule": "CCCNC(=O)NCC(=O)OC", "product": "CCCNC(=[OH+])NCC(=O)OC", "proton_affinity_kj_per_mol": 944}
{"substituent": "tert-butyl", "molecule": "COC(=O)CNC(=O)NCC(C)(C)C", "product": "COC(=O)CNC(=[OH+])NCC(C)(C)C", "proton_affinity_kj_per_mol": 944}
{"substituent": "isopropyl", "molecule": "COC(=O)CNC(=O)NCC(C)C", "product": "COC(=O)CNC(=[OH+])NCC(C)C", "proton_affinity_kj_per_mol": 944}
{"substituent": "methoxycarbonyl", "molecule": "COC(=O)CNC(=O)NCC(=O)OC", "product": "COC(=O)CNC(=[OH+])NCC(=O)OC", "proton_affinity_kj_per_mol": 947}
{"substituent": "amino", "molecule": "COC(=O)CNC(=O)NCN", "product": "COC(=O)CNC(=[OH+])NCN", "proton_affinity_kj_per_mol": 951}
{"substituent": "carbamoyl", "molecule": "COC(=O)CNC(=O)NCC(N)=O", "product": "COC(=O)CNC(=[OH+])NCC(N)=O", "proton_affinity_kj_per_mol": 952}
{"substituent": "hydroxymethyl", "molecule": "COC(=O)CNC(=O)NCCO", "product": "COC(=O)CNC(=[OH+])NCCO", "proton_affinity_kj_per_mol": 953}
{"substituent": "acetamido", "molecule": "COC(=O)CNC(=O)NCNC(C)=O", "product": "COC(=O)CNC(=[OH+])NCNC(C)=O", "proton_affinity_kj_per_mol": 956}
{"substituent": "benzyl", "molecule": "COC(=O)CNC(=O)NCCc1ccccc1", "product": "COC(=O)CNC(=[OH+])NCCc1ccccc1", "proton_affinity_kj_per_mol": 961}